# Computed bond lengths and angles (gas phase, atoms numbered as in the SMILES, hydrogens last)

## CC(C)c1cccc(C(=O)CC=O)c1

bond,length (Å)
C1-C2,1.527
C2-C3,1.528
C2-C4,1.510
C4:C5,1.392
C5:C6,1.395
C6:C7,1.384
C7:C8,1.398
C8-C9,1.487
C9=O10,1.214
C9-C11,1.525
C11-C12,1.510
C12=O13,1.206
C8:C14,1.394
C14:C4,1.396
C1-H15,1.089
C1-H16,1.090
C1-H17,1.091
C2-H18,1.093
C3-H19,1.090
C3-H20,1.091
C3-H21,1.089
C5-H22,1.083
C6-H23,1.081
C7-H24,1.080
C11-H25,1.089
C11-H26,1.087
C12-H27,1.103
C14-H28,1.082

angle,value (degrees)
C1-C2-C3,110.6
C1-C2-C4,111.6
C3-C2-C4,110.9
C2-C4-C5,121.2
C2-C4-C14,120.5
C5-C4-C14,118.2
C4-C5-C6,121.2
C5-C6-C7,120.1
C6-C7-C8,119.5
C7-C8-C9,118.4
C7-C8-C14,119.9
C9-C8-C14,121.6
C8-C9-O10,121.8
C8-C9-C11,118.4

## CN1C[C@H](C(F)(F)F)[C@](Cl)(OCc2cncnc2)[C@@H]1S

bond,length (Å)
C1-N2,1.447
N2-C3,1.451
C3-C4,1.533
C4-C5,1.513
C5-F6,1.339
C5-F7,1.329
C5-F8,1.344
C4-C9,1.554
C9-Cl10,1.826
C9-O11,1.368
O11-C12,1.434
C12-C13,1.492
C13:C14,1.388
C14:N15,1.334
N15:C16,1.332
C16:N17,1.334
N17:C18,1.332
C9-C19,1.553
C19-S20,1.854
C19-N2,1.433
C18:C13,1.390
C1-H21,1.088
C1-H22,1.096
C1-H23,1.089
C3-H24,1.099
C3-H25,1.087
C4-H26,1.086
C12-H27,1.090
C12-H28,1.090
C14-H29,1.084
C16-H30,1.081
C18-H31,1.084
C19-H32,1.088
S20-H33,1.337

angle,value (degrees)
C1-N2-C3,115.0
C1-N2-C19,116.7
C3-N2-C19,106.5
N2-C3-C4,102.7
C3-C4-C5,112.2
C3-C4-C9,104.5
C5-C4-C9,116.1
C4-C5-F6,113.7
C4-C5-F7,112.7
C4-C5-F8,108.5
F6-C5-F7,107.9
F6-C5-F8,106.5
F7-C5-F8,107.2
C4-C9-Cl10,107.8

## CN1C[C@H](C(F)(F)F)[C@@](Cl)(OCc2cncnc2)[C@H]1S

bond,length (Å)
C1-N2,1.443
N2-C3,1.457
C3-C4,1.536
C4-C5,1.512
C5-F6,1.333
C5-F7,1.344
C5-F8,1.332
C4-C9,1.541
C9-Cl10,1.807
C9-O11,1.379
O11-C12,1.434
C12-C13,1.493
C13:C14,1.389
C14:N15,1.333
N15:C16,1.333
C16:N17,1.333
N17:C18,1.333
C9-C19,1.544
C19-S20,1.869
C19-N2,1.424
C18:C13,1.389
C1-H21,1.098
C1-H22,1.089
C1-H23,1.088
C3-H24,1.088
C3-H25,1.096
C4-H26,1.089
C12-H27,1.092
C12-H28,1.090
C14-H29,1.084
C16-H30,1.082
C18-H31,1.084
C19-H32,1.087
S20-H33,1.338

angle,value (degrees)
C1-N2-C3,115.0
C1-N2-C19,117.5
C3-N2-C19,108.1
N2-C3-C4,104.0
C3-C4-C5,113.3
C3-C4-C9,105.4
C5-C4-C9,117.7
C4-C5-F6,113.8
C4-C5-F7,108.7
C4-C5-F8,112.1
F6-C5-F7,106.6
F6-C5-F8,108.0
F7-C5-F8,107.4
C4-C9-Cl10,113.0